# Computed reaction enthalpies from bond strengths (isolated molecules, 298.15 K, bond dissociation enthalpies in kJ/mol, ±2 kJ/mol)

NN=Cc1ccco1 + OO (hydrogen peroxide) → NN=CO + Oc1ccco1 (2-hydroxyfuran); broken C-C in NN=Cc1ccco1 489.6, O-O in OO (hydrogen peroxide) 209.5; formed C-O in NN=CO 451.3, C-O in Oc1ccco1 (2-hydroxyfuran) 493.6; ΔH 699.1 - 944.9 = -245.8 kJ/mol